Calculated positions (Å), displacements from the relaxed shape (Å), forces (eV/Å, ±0.009) and work on the way back, half of force times distance (eV), a distorted molecule. Atoms in the order of the SMILES, hydrogens last

# N#C[C@@H]1NC(=O)[C@@H]1c1ccc(Cl)cc1

N1: at (2.600, -1.379, -1.224); moved by (0.044, -0.012, 0.025); force (0.298, -1.344, -0.727); work (-0.006)
C2: at (2.319, -0.387, -0.730); moved by (-0.036, -0.013, -0.038); force (-0.403, 2.131, 1.211); work (0.030)
C3: at (2.072, 0.928, -0.051); moved by (-0.059, 0.029, -0.046); force (-2.485, -5.914, 3.947); work (0.103)
N4: at (2.377, 0.864, 1.417); moved by (-0.054, -0.017, -0.002); force (2.181, -0.144, -0.131); work (0.058)
C5: at (1.163, 1.148, 1.877); moved by (0.012, 0.014, 0.037); force (-2.734, 0.182, 0.858); work (-0.001)
O6: at (0.668, 1.218, 3.002); moved by (0.008, -0.024, 0.075); force (1.102, -0.003, -2.068); work (0.073)
C7: at (0.597, 1.214, 0.382); moved by (-0.047, -0.016, -0.003); force (1.302, 4.232, 0.818); work (0.066)
C8: at (-0.429, 0.302, 0.006); moved by (0.013, 0.011, 0.051); force (-2.275, -2.130, -2.571); work (0.092)
C9: at (-1.284, -0.427, 0.915); moved by (-0.072, -0.029, 0.027); force (2.724, 2.446, 0.276); work (0.130)
C10: at (-2.274, -1.233, 0.515); moved by (-0.054, 0.028, 0.044); force (0.783, 0.028, -2.589); work (0.078)
C11: at (-2.394, -1.426, -0.885); moved by (0.056, 0.007, 0.001); force (-3.393, -2.404, 2.521); work (0.102)
Cl12: at (-3.733, -2.630, -1.313); moved by (-0.034, -0.122, 0.096); force (1.404, 1.278, 0.035); work (0.100)
C13: at (-1.687, -0.791, -1.796); moved by (0.006, -0.035, 0.038); force (2.978, 2.003, -1.469); work (0.054)
C14: at (-0.606, 0.100, -1.388); moved by (0.088, -0.007, 0.017); force (-2.317, -1.297, 1.260); work (0.087)
H15: at (2.536, 1.612, -0.542); moved by (-0.098, -0.081, 0.013); force (2.846, 4.576, -2.899); work (0.344)
H16: at (3.223, 0.682, 1.983); moved by (-0.058, 0.000, 0.064); force (-0.648, 0.148, -0.864); work (0.009)
H17: at (0.368, 2.347, 0.011); moved by (-0.039, 0.086, -0.110); force (0.285, -2.526, 1.137); work (0.177)
H18: at (-1.033, -0.243, 1.950); moved by (0.002, 0.010, 0.006); force (-0.413, -0.178, 0.237); work (0.001)
H19: at (-2.840, -1.746, 1.203); moved by (-0.018, 0.049, 0.012); force (-1.313, -1.090, 1.168); work (0.008)
H20: at (-1.836, -0.956, -2.842); moved by (0.046, -0.048, 0.043); force (-0.142, -0.115, -0.361); work (0.008)
H21: at (-0.060, 0.596, -2.176); moved by (0.041, -0.036, -0.033); force (0.216, 0.117, 0.213); work (0.001)

Sum of the work: 1.513 eV. Energy above the relaxed shape: 1.493 eV